Computed reaction energies (gas phase, 298.15 K, machine-learned potential, ±3 kJ/mol)

{"reaction": "CP(C)c1nnsn1 + ClCl (chlorine) → CP(CCl)c1nnsn1 + Cl (hydrogen chloride)", "type": "chlorination of a saturated carbon", "heat_of_reaction_kj_per_mol": -109, "delta_g_kj_per_mol": -106}
{"reaction": "C#CC1CCCC(C#N)C1 + O (water) → C#CC1CCCC(C(N)=O)C1", "type": "addition of water to the C≡N bond", "heat_of_reaction_kj_per_mol": -71, "delta_g_kj_per_mol": -25}
{"reaction": "COC(CSC)(OC)c1ccc(C#N)cc1 + O[N+](=O)[O-] (nitric acid) → COC(CSC)(OC)c1ccc(C#N)cc1[N+](=O)[O-] + O (water)", "type": "nitration of the aromatic ring with nitric acid", "heat_of_reaction_kj_per_mol": -89, "delta_g_kj_per_mol": -81}
{"reaction": "O=C(CCc1ccccc1)Nc1cccc(Br)c1 + ClCl (chlorine) → O=C(CCc1ccc(Cl)cc1)Nc1cccc(Br)c1 + Cl (hydrogen chloride)", "type": "chlorination of the aromatic ring", "heat_of_reaction_kj_per_mol": -119, "delta_g_kj_per_mol": -117}